Relaxed molecules: calculated positions (Å); atoms in the order of the SMILES, hydrogens last

atom x y z
C1 -0.472 -0.168 -2.386
O2 0.526 0.772 -2.034
C3 0.793 0.864 -0.714
C4 0.214 0.166 0.262
O5 0.652 0.420 1.564
C6 0.027 -0.279 2.521
F7 0.167 -1.600 2.363
F8 -1.288 -0.038 2.553
F9 0.545 0.061 3.683
H10 -0.565 -0.127 -3.465
H11 -1.426 0.090 -1.922
H12 -0.179 -1.175 -2.079
H13 1.562 1.589 -0.496
H14 -0.556 -0.577 0.148

SMILES: CO/C=C/OC(F)(F)F

atom x y z
C1 0.741 -1.315 3.485
P2 -0.765 -1.549 2.454
C3 -0.063 -2.578 1.109
C4 -0.824 0.074 1.667
C5 -0.781 0.333 0.348
C6 -0.909 1.676 -0.195
C7 -0.845 2.011 -1.497
C8 -0.588 1.073 -2.637
C9 0.894 1.051 -3.002
O10 1.691 0.534 -1.952
H11 1.600 -1.015 2.884
H12 0.968 -2.246 4.001
H13 0.548 -0.551 4.238
H14 0.230 -3.538 1.533
H15 -0.818 -2.767 0.347
H16 0.807 -2.111 0.645
H17 -0.982 0.908 2.348
H18 -0.623 -0.477 -0.352
H19 -1.072 2.466 0.530
H20 -0.939 3.060 -1.751
H21 -1.157 1.394 -3.511
H22 -0.901 0.059 -2.396
H23 1.225 2.058 -3.278
H24 1.062 0.398 -3.856
H25 1.501 1.052 -1.165

SMILES: CP(C)/C=C/C=C\CCO

atom x y z
F1 -3.439 0.696 -2.592
C2 -2.183 0.500 -2.158
C3 -1.553 1.509 -1.458
C4 -0.251 1.294 -1.018
C5 0.400 0.092 -1.274
C6 1.769 -0.135 -0.700
Cl7 2.884 -0.842 -1.921
C8 1.746 -1.059 0.520
C9 0.886 -0.502 1.593
C10 -0.285 -0.894 2.153
C11 -0.636 0.115 3.109
C12 0.347 1.044 3.049
O13 1.287 0.687 2.130
C14 -0.267 -0.906 -1.984
C15 -1.566 -0.708 -2.433
H16 -2.071 2.438 -1.268
H17 0.257 2.070 -0.461
H18 2.213 0.818 -0.424
H19 2.768 -1.198 0.878
H20 1.356 -2.033 0.226
H21 -0.832 -1.787 1.909
H22 -1.499 0.140 3.749
H23 0.526 1.964 3.571
H24 0.238 -1.836 -2.203
H25 -2.095 -1.465 -2.991

SMILES: Fc1ccc([C@H](Cl)Cc2ccco2)cc1

atom x y z
C1 1.800 0.726 4.004
S2 1.361 -0.835 3.226
O3 2.559 -1.293 2.484
C4 0.240 -0.146 2.037
C5 0.512 -0.275 0.739
C6 -0.350 0.196 -0.349
C7 0.288 0.691 -1.629
C8 -0.426 -0.619 -1.622
C9 -1.748 -0.749 -2.295
C10 -1.989 -0.204 -3.631
O11 -2.481 0.465 -2.464
H12 0.903 1.186 4.418
H13 2.505 0.498 4.799
H14 2.257 1.363 3.251
H15 -0.666 0.297 2.430
H16 1.447 -0.762 0.474
H17 -1.268 0.694 -0.066
H18 -0.204 1.522 -2.112
H19 1.366 0.678 -1.681
H20 0.182 -1.513 -1.647
H21 -2.358 -1.584 -1.971
H22 -2.752 -0.640 -4.261
H23 -1.179 0.307 -4.135

SMILES: C[S@](=O)/C=C/[C@H]1C[C@@H]1[C@@H]1CO1

atom x y z
O1 1.881 0.913 -1.591
C2 0.481 1.057 -1.477
C3 -0.050 0.214 -0.333
O4 0.593 0.701 0.833
C5 0.343 0.056 2.009
C6 1.034 0.536 3.122
C7 0.840 -0.053 4.361
C8 -0.043 -1.122 4.504
C9 -0.726 -1.593 3.393
C10 -0.541 -1.010 2.139
C11 -0.115 0.626 -2.769
C12 0.401 0.042 -3.877
C13 -0.701 -0.132 -4.779
C14 -1.791 0.357 -4.144
O15 -1.455 0.827 -2.909
H16 2.237 1.030 -0.706
H17 0.213 2.101 -1.282
H18 0.208 -0.835 -0.503
H19 -1.134 0.319 -0.254
H20 1.712 1.368 2.994
H21 1.378 0.325 5.218
H22 -0.192 -1.580 5.471
H23 -1.413 -2.421 3.490
H24 -1.085 -1.391 1.288
H25 1.433 -0.218 -4.024
H26 -0.679 -0.562 -5.764
H27 -2.828 0.442 -4.410

SMILES: O[C@H](COc1ccccc1)c1ccco1

atom x y z
C1 -1.834 -2.078 0.678
C2 -1.221 -0.902 0.558
C3 -0.123 -0.680 -0.425
O4 1.088 -0.184 0.102
C5 1.210 -0.060 1.479
C6 0.909 1.077 2.112
O7 0.366 2.183 1.589
S8 -0.723 0.578 -1.635
C9 0.775 0.658 -2.611
O10 -0.784 1.856 -0.866
H11 -2.657 -2.211 1.366
H12 -1.527 -2.936 0.095
H13 -1.529 -0.046 1.144
H14 0.069 -1.587 -1.007
H15 1.632 -0.906 2.000
H16 1.103 1.153 3.173
H17 0.095 2.045 0.656
H18 0.613 1.425 -3.363
H19 0.940 -0.306 -3.090
H20 1.599 0.920 -1.953

SMILES: C=C[C@H](O/C=C\O)[S@](C)=O